Calculated proton affinities (gas phase, 298.15 K, machine-learned potential, ±2 kJ/mol):

O=C(O)c1cnc(O)nc1:

ion formed: atom, proton affinity (kJ/mol)
- O=C(O)c1cnc(O)[nH+]c1: N, 879.0
- OC(=[OH+])c1cnc(O)nc1: O, 791.2
- O=C(O)c1cnc([OH2+])nc1: O, 711.6

COc1nnncc1C:

- COc1n[nH+]ncc1C: N, 918.1
- COc1nn[nH+]cc1C: N, 914.0
- COc1[nH+]nncc1C: N, 886.0
- C[OH+]c1nnncc1C: O, 712.6

C#CCC=CC(=O)OCC1CCC1:

- C#CCC=CC(=[OH+])OCC1CCC1: O, 865.3
- C#CCC=CC(=O)[OH+]CC1CCC1: O, 783.7

Nc1ccc(C(N)C(=O)O)cc1:

- Nc1ccc(C([NH3+])C(=O)O)cc1: N, 938.6
- NC(C(=O)O)c1ccc([NH3+])cc1: N, 884.0
- Nc1ccc(C(N)C(O)=[OH+])cc1: O, 880.4

CS(=O)C=C(O)COC(F)(F)F:

- CS(=[OH+])C=C(O)COC(F)(F)F: O, 875.4

NCC=NC[N+](=O)[O-]:

- NCC=[NH+]C[N+](=O)[O-]: N, 906.2
- [NH3+]CC=NC[N+](=O)[O-]: N, 901.4

N#CCS(N)(=O)=O:

- [NH+]#CCS(N)(=O)=O: N, 766.0
- N#CCS(N)(=O)=[OH+]: O, 742.1